## Calculated enthalpies of isomers (gas phase, 298.15 K, ±0.3 kcal/mol)

### C15H20N4O4S

isomer: enthalpy above the lowest of these (kcal/mol)
O=C(O)[C@@H]1CC[C@@]23CCNC[C@]2(C(=O)c2nnns2)OCC[C@H]3C1: 0.0
O=C(O)[C@@H]1CC[C@@]23CCNC[C@@]2(C(=O)c2nnns2)OCC[C@H]3C1: 0.6
O=C(O)[C@@H]1CC[C@@]23CCNC[C@]2(C(=O)c2nnns2)OCC[C@@H]3C1: 1.7
O=C(O)[C@@H]1CC[C@]23CCNC[C@@]2(C(=O)c2nnns2)OCC[C@@H]3C1: 7.3

### C11H9NO2

C/C(=C\C(=O)O)c1ccc(C#N)cc1: 0.0
C/C(=C/C(=O)O)c1ccc(C#N)cc1: 1.7